**Computed reaction enthalpies from bond strengths (gas phase, 298.15 K, bond dissociation enthalpies in kcal/mol, from a machine-learned potential, ±0.6 kcal/mol)**

Fc1ccc(C(Br)CCc2cccs2)cc1 + ammonia, N → 2-aminothiophene, Nc1cccs1 + CCC(Br)c1ccc(F)cc1: ΔH 10.3 kcal/mol
  broken: C-C in Fc1ccc(C(Br)CCc2cccs2)cc1 109.6, N-H in ammonia, N 107.2
  formed: C-N in 2-aminothiophene, Nc1cccs1 104.7, C-H in CCC(Br)c1ccc(F)cc1 101.8

N#CC(Br)CCC1CO1 + hydrogen chloride, Cl → N#CC(Br)CC(Cl)C1CO1 + hydrogen, [H][H]: ΔH 16.3 kcal/mol
  broken: C-H in N#CC(Br)CCC1CO1 97.7, Cl-H in hydrogen chloride, Cl 103.0
  formed: C-Cl in N#CC(Br)CC(Cl)C1CO1 80.3, H-H in hydrogen, [H][H] 104.1

N#CCC(Br)CCC1CC1 + hydrogen, [H][H] → CCC(Br)CC#N + cyclopropane, C1CC1: ΔH -7.1 kcal/mol
  broken: C-C in N#CCC(Br)CCC1CC1 99.4, H-H in hydrogen, [H][H] 104.1
  formed: C-H in CCC(Br)CC#N 101.9, C-H in cyclopropane, C1CC1 108.7

N#Cc1ccc(CCC(Br)C(N)=O)cc1 + chloromethane, CCl → Cc1ccc(C#N)cc1 + NC(=O)C(Br)CCCl: ΔH -0.6 kcal/mol
  broken: C-C in N#Cc1ccc(CCC(Br)C(N)=O)cc1 104.9, C-Cl in chloromethane, CCl 83.6
  formed: C-C in Cc1ccc(C#N)cc1 104.2, C-Cl in NC(=O)C(Br)CCCl 84.9

N#Cc1ccc(CCC(Br)C=O)cc1 + chlorine, ClCl → N#Cc1ccc(Cl)cc1 + O=CC(Br)CCCl: ΔH -19.6 kcal/mol
  broken: C-C in N#Cc1ccc(CCC(Br)C=O)cc1 104.7, Cl-Cl in chlorine, ClCl 57.8
  formed: C-Cl in N#Cc1ccc(Cl)cc1 96.6, C-Cl in O=CC(Br)CCCl 85.5

NC(=O)C(Br)CCc1ccco1 + hydrogen, [H][H] → 2-methylfuran, Cc1ccco1 + CC(Br)C(N)=O: ΔH -9.1 kcal/mol
  broken: C-C in NC(=O)C(Br)CCc1ccco1 74.3, H-H in hydrogen, [H][H] 104.1
  formed: C-H in 2-methylfuran, Cc1ccco1 87.0, C-H in CC(Br)C(N)=O 100.5

NCC(Br)CCCl + hydrogen chloride, Cl → chlorine, ClCl + CCC(Br)CN: ΔH 28.9 kcal/mol
  broken: Cl-C in NCC(Br)CCCl 85.9, Cl-H in hydrogen chloride, Cl 103.0
  formed: Cl-Cl in chlorine, ClCl 57.8, C-H in CCC(Br)CN 102.2

Nc1ccc(CCC(Br)Br)cc1 + hydrogen chloride, Cl → Nc1ccc(CCl)cc1 + CC(Br)Br: ΔH 8.0 kcal/mol
  broken: C-C in Nc1ccc(CCC(Br)Br)cc1 77.4, Cl-H in hydrogen chloride, Cl 103.0
  formed: C-Cl in Nc1ccc(CCl)cc1 71.4, C-H in CC(Br)Br 101.0